**Conformers, computed (isolated molecules, atoms numbered as in the SMILES, hydrogens last, machine-learned potential, ±0.1 kcal/mol)**

Cc1ccc(C#CCc2ccco2)cc1:

conformer	shape	ΔE (kcal/mol)
1	C7-C8-C9-C10 -2°	0.00
2	C7-C8-C9-C10 0°	0.00
3	C7-C8-C9-C10 -115°	0.96

Cc1ccc(CC#CC(F)F)cc1:

conformer	shape	ΔE (kcal/mol)
1	C4-C5-C6-C7 -90°	0.00
2	C4-C5-C6-C7 91°	0.18

Cc1ccc(CC#CC2CC2)cc1:

conformer	shape	ΔE (kcal/mol)
1	C4-C5-C6-C7 90°	0.00
2	C4-C5-C6-C7 89°	0.06
3	C4-C5-C6-C7 -109°	0.09
4	C4-C5-C6-C7 -88°	0.15

Cc1ccc(CC#CCC(=O)O)cc1:

conformer	shape	ΔE (kcal/mol)
1	C4-C5-C6-C7 -175°; C8-C9-C10-O11 0°; C9-C10-O12-H24 -180°	0.00
2	C4-C5-C6-C7 163°; C8-C9-C10-O11 3°; C9-C10-O12-H24 -180°	0.12
3	C4-C5-C6-C7 -91°; C8-C9-C10-O11 -1°; C9-C10-O12-H24 180°	1.42
4	C4-C5-C6-C7 91°; C8-C9-C10-O11 0°; C9-C10-O12-H24 180°	1.46
5	C4-C5-C6-C7 -90°; C8-C9-C10-O11 0°; C9-C10-O12-H24 -180°	1.51

Cc1ccc(CC#C[SiH3])cc1:

conformer	shape	ΔE (kcal/mol)
1	C4-C5-C6-C7 90°	0.00
2	C4-C5-C6-C7 -89°	0.01

Cc1ccc(CC#Cc2ccc(Cl)cc2)cc1:

conformer	shape	ΔE (kcal/mol)
1	C4-C5-C6-C7 -104°	0.00
2	C4-C5-C6-C7 -117°	0.05
3	C4-C5-C6-C7 104°	0.17